## Calculated electron affinities of radicals (gas phase, 298.15 K, machine-learned potential, ±2 kJ/mol)

radical	anion	electron affinity (kJ/mol)
CCc1cccc(C[NH])c1Br	CCc1cccc(C[NH-])c1Br	113